Relaxed molecules: calculated positions (Å); atoms in the order of the SMILES, hydrogens last

Positions:
F1 -0.943 3.462 -3.054
C2 -0.767 2.219 -2.570
C3 0.330 1.961 -1.770
C4 0.510 0.676 -1.273
C5 -0.399 -0.344 -1.565
C6 -0.270 -1.726 -1.039
C7 1.047 -2.314 -0.605
C8 0.005 -2.020 0.430
C9 0.196 -0.914 1.410
C10 1.424 -0.715 2.038
C11 1.597 0.322 2.949
C12 0.539 1.173 3.244
C13 -0.695 0.977 2.629
C14 -0.863 -0.059 1.719
C15 -1.492 -0.040 -2.380
C16 -1.685 1.238 -2.891
H17 1.025 2.756 -1.541
H18 1.364 0.482 -0.641
H19 -0.953 -2.423 -1.508
H20 1.905 -1.659 -0.639
H21 1.249 -3.343 -0.864
H22 -0.535 -2.875 0.816
H23 2.250 -1.375 1.806
H24 2.557 0.465 3.426
H25 0.672 1.984 3.946
H26 -1.520 1.640 2.850
H27 -1.816 -0.198 1.225
H28 -2.204 -0.818 -2.623
H29 -2.526 1.475 -3.524

Bonds of each atom but hydrogen, with their lengths:
F1: C2 1.345
C2: F1 1.345, C3 1.382, C16 1.381
C3: C2 1.382, C4 1.389, H17 1.081
C4: C3 1.389, C5 1.397, H18 1.080
C5: C4 1.397, C6 1.484, C15 1.397
C6: C5 1.484, C7 1.506, C8 1.523, H19 1.083
C7: C6 1.506, C8 1.498, H20 1.080, H21 1.080
C8: C6 1.523, C7 1.498, C9 1.490, H22 1.082
C9: C8 1.490, C10 1.394, C14 1.396
C10: C9 1.394, C11 1.391, H23 1.082
C11: C10 1.391, C12 1.389, H24 1.081
C12: C11 1.389, C13 1.393, H25 1.081
C13: C12 1.393, C14 1.389, H26 1.081
C14: C9 1.396, C13 1.389, H27 1.082
C15: C5 1.397, C16 1.390, H28 1.082
C16: C2 1.381, C15 1.390, H29 1.079

Aromatic bonds: C2:C3, C2:C16, C3:C4, C4:C5, C5:C15, C9:C10, C9:C14, C10:C11, C11:C12, C12:C13, C13:C14, C15:C16

SMILES: Fc1ccc([C@H]2C[C@H]2c2ccccc2)cc1

Positions:
Si1 4.148 0.158 -0.666
C2 2.380 0.587 -1.090
O3 1.524 -0.571 -1.391
C4 1.262 0.191 -0.241
O5 0.143 0.993 -0.262
C6 -1.030 0.383 0.124
C7 -2.056 1.231 0.529
C8 -3.271 0.691 0.923
C9 -3.464 -0.688 0.922
C10 -2.433 -1.521 0.509
C11 -1.210 -0.994 0.100
H12 4.840 1.367 -0.180
H13 4.130 -0.875 0.384
H14 4.834 -0.352 -1.867
H15 2.161 1.432 -1.737
H16 1.406 -0.334 0.699
H17 -1.884 2.298 0.531
H18 -4.068 1.349 1.239
H19 -4.409 -1.106 1.233
H20 -2.576 -2.592 0.491
H21 -0.425 -1.646 -0.253

Bonds of each atom but hydrogen, with their lengths:
Si1: C2 1.868, H12 1.475, H13 1.473, H14 1.474
C2: Si1 1.868, O3 1.471, C4 1.459, H15 1.087
O3: C2 1.471, C4 1.404
C4: C2 1.459, O3 1.404, O5 1.377, H16 1.086
O5: C4 1.377, C6 1.377
C6: O5 1.377, C7 1.391, C11 1.389
C7: C6 1.391, C8 1.387, H17 1.081
C8: C7 1.387, C9 1.392, H18 1.081
C9: C8 1.392, C10 1.388, H19 1.079
C10: C9 1.388, C11 1.393, H20 1.081
C11: C6 1.389, C10 1.393, H21 1.080

Aromatic bonds: C6:C7, C6:C11, C7:C8, C8:C9, C9:C10, C10:C11

SMILES: [SiH3][C@H]1O[C@@H]1Oc1ccccc1

Positions:
C1 -3.205 -0.170 0.529
O2 -1.779 -0.135 0.686
C3 -1.115 -0.085 -0.457
O4 -1.609 -0.137 -1.552
C5 0.418 0.003 -0.284
C6 0.939 1.193 -1.089
N7 0.564 2.463 -0.410
O8 -0.629 2.671 -0.252
O9 1.465 3.204 -0.050
O10 0.703 0.086 1.071
C11 2.092 0.133 1.394
O12 1.028 -1.089 -0.910
C13 0.571 -2.353 -0.440
H14 -3.538 0.716 -0.006
H15 -3.605 -0.189 1.535
H16 -3.501 -1.057 -0.025
H17 0.471 1.194 -2.069
H18 2.019 1.166 -1.164
H19 2.145 0.000 2.470
H20 2.529 1.096 1.131
H21 2.637 -0.669 0.898
H22 0.650 -2.418 0.644
H23 -0.462 -2.528 -0.746
H24 1.211 -3.096 -0.903

Bonds of each atom but hydrogen, with their lengths:
C1: O2 1.435, H14 1.087, H15 1.083, H16 1.087
O2: C1 1.435, C3 1.323
C3: O2 1.323, O4 1.202, C5 1.545
O4: C3 1.202
C5: C3 1.545, C6 1.528, O10 1.387, O12 1.399
C6: C5 1.528, N7 1.488, H17 1.086, H18 1.083
N7: C6 1.488, O8 1.221, O9 1.221
O8: N7 1.221
O9: N7 1.221
O10: C5 1.387, C11 1.427
C11: O10 1.427, H19 1.085, H20 1.090, H21 1.089
O12: C5 1.399, C13 1.424
C13: O12 1.424, H22 1.089, H23 1.091, H24 1.084

Double bonds: C3=O4, N7=O8

SMILES: COC(=O)C(C[N+](=O)[O-])(OC)OC